Conformers (computed, isolated molecules, atoms numbered as in the SMILES, hydrogens last, ±0.004 eV)

C[C@@H]1S[C@@H](C(=O)O)CC[C@H](C(F)(F)F)[C@@H]1[Si](C)(C)C:

| conformer | shape | relative energy (eV) |
| --- | --- | --- |
| 1 | S3-C4-C5-O6 88°; C4-C5-O7-H25 176°; C9-C10-C11-F12 -57°; C10-C15-Si16-C17 -159° | 0.000 |
| 2 | S3-C4-C5-O6 -106°; C4-C5-O7-H25 -178°; C9-C10-C11-F12 -56°; C10-C15-Si16-C17 84° | 0.045 |
| 3 | S3-C4-C5-O6 -177°; C4-C5-O7-H25 -3°; C9-C10-C11-F12 -177°; C10-C15-Si16-C17 -39° | 0.104 |
| 4 | S3-C4-C5-O6 94°; C4-C5-O7-H25 178°; C9-C10-C11-F12 61°; C10-C15-Si16-C17 69° | 0.162 |

C[C@@H]1S[C@H](C(=O)O)CC[C@@H](C(F)(F)F)[C@H]1[Si](C)(C)C:

| conformer | shape | relative energy (eV) |
| --- | --- | --- |
| 1 | S3-C4-C5-O6 -100°; C4-C5-O7-H25 -177°; C9-C10-C11-F12 55°; C10-C15-Si16-C17 -84° | 0.000 |
| 2 | S3-C4-C5-O6 121°; C4-C5-O7-H25 180°; C9-C10-C11-F12 -63°; C10-C15-Si16-C17 159° | 0.042 |
| 3 | S3-C4-C5-O6 -100°; C4-C5-O7-H25 -177°; C9-C10-C11-F12 -174°; C10-C15-Si16-C17 96° | 0.047 |
| 4 | S3-C4-C5-O6 -41°; C4-C5-O7-H25 177°; C9-C10-C11-F12 177°; C10-C15-Si16-C17 -84° | 0.053 |

C[S@@](=O)/C=N/CO:

| conformer | shape | relative energy (eV) |
| --- | --- | --- |
| 1 | C1-S2-C4-N5 61°; C4-N5-C6-O7 -1°; N5-C6-O7-H14 -83° | 0.000 |
| 2 | C1-S2-C4-N5 46°; C4-N5-C6-O7 0°; N5-C6-O7-H14 171° | 0.048 |
| 3 | C1-S2-C4-N5 54°; C4-N5-C6-O7 130°; N5-C6-O7-H14 57° | 0.063 |
| 4 | C1-S2-C4-N5 78°; C4-N5-C6-O7 130°; N5-C6-O7-H14 56° | 0.066 |

C[S@@](=O)/C=N\CO:

| conformer | shape | relative energy (eV) |
| --- | --- | --- |
| 1 | C1-S2-C4-N5 -95°; C4-N5-C6-O7 35°; N5-C6-O7-H14 -77°; hydrogen bond O7-H···O3 1.75 Å | 0.000 |
| 2 | C1-S2-C4-N5 83°; C4-N5-C6-O7 -99°; N5-C6-O7-H14 -57° | 0.184 |
| 3 | C1-S2-C4-N5 106°; C4-N5-C6-O7 -54°; N5-C6-O7-H14 -77° | 0.187 |

C=CS(=O)(=O)CCN:

| conformer | shape | relative energy (eV) |
| --- | --- | --- |
| 1 | C1-C2-S3-O4 -132°; C2-S3-C6-C7 -73°; S3-C6-C7-N8 -78°; C6-C7-N8-H16 64°; hydrogen bond N8-H···O5 2.23 Å | 0.000 |
| 2 | C1-C2-S3-O4 -133°; C2-S3-C6-C7 -70°; S3-C6-C7-N8 -72°; C6-C7-N8-H16 -65°; hydrogen bond N8-H···O5 2.24 Å | 0.004 |
| 3 | C1-C2-S3-O4 133°; C2-S3-C6-C7 -170°; S3-C6-C7-N8 80°; C6-C7-N8-H16 -67°; hydrogen bond N8-H···O4 2.27 Å | 0.005 |
| 4 | C1-C2-S3-O4 1°; C2-S3-C6-C7 76°; S3-C6-C7-N8 -71°; C6-C7-N8-H16 169° | 0.012 |
| 5 | C1-C2-S3-O4 -132°; C2-S3-C6-C7 -70°; S3-C6-C7-N8 176°; C6-C7-N8-H16 69° | 0.052 |

COC[C@@H]1O[C@H]1C=O:

| conformer | shape | relative energy (eV) |
| --- | --- | --- |
| 1 | C1-O2-C3-C4 70°; O2-C3-C4-O5 -89°; O5-C6-C7-O8 -155° | 0.000 |
| 2 | C1-O2-C3-C4 179°; O2-C3-C4-O5 -88°; O5-C6-C7-O8 -155° | 0.019 |
| 3 | C1-O2-C3-C4 176°; O2-C3-C4-O5 163°; O5-C6-C7-O8 -152° | 0.024 |
| 4 | C1-O2-C3-C4 -73°; O2-C3-C4-O5 168°; O5-C6-C7-O8 -156° | 0.035 |